# Interaction energies (calculated, gas phase, molecules kept rigid in the shapes that they have in contact, zero with the same shapes far apart, ±0.4 kJ/mol)

## CCN and Clc1ccccc1, C···Cl

distance (Å): energy (kJ/mol)
- 3.58: -7
- 3.78: -13
- 3.98: -14
- 4.18: -13
- 4.38: -12
- 4.68: -9
- 4.98: -7
- 5.48: -4
- 5.98: -2
- 6.98: -1
- 7.98: 0
- 9.98: 0

## C[C@@H](S)Cl and CS, S···S

- 3.56: -9
- 3.76: -16
- 3.96: -18
- 4.16: -17
- 4.36: -15
- 4.66: -11
- 4.96: -9
- 5.46: -5
- 5.96: -3
- 6.96: -1
- 7.96: -1
- 9.96: 0